Distorted molecules, calculated positions (Å) and forces (kcal/mol/Å, ±0.2). Atoms in the order of the SMILES, hydrogens last

# C=CC[C@@H]1C=CCC[C@@H]1OC

Energy above the relaxed shape: 178.4 kcal/mol

{"atoms": ["C", "C", "C", "C", "C", "C", "C", "C", "C", "O", "C", "H", "H", "H", "H", "H", "H", "H", "H", "H", "H", "H", "H", "H", "H", "H", "H"],
 "positions": [[-3.234, -0.58, -0.993], [-2.108, -0.575, -1.709], [-0.736, -1.294, -1.328], [0.24, -0.299, -1.16], [1.85, -1.166, -0.962], [2.699, -0.813, 0.133], [2.482, 0.551, 0.859], [1.21, 1.483, 0.503], [0.174, 0.583, 0.214], [-0.24, -0.068, 1.228], [-1.128, 0.724, 2.061], [-3.125, -1.48, 0.166], [-3.975, 0.047, -1.263], [-1.974, -0.06, -2.687], [-0.371, -1.883, -2.227], [-0.929, -2.089, -0.428], [0.491, 0.103, -2.09], [1.903, -1.998, -1.45], [3.559, -1.217, 0.348], [3.324, 1.14, 0.999], [2.146, 0.294, 2.065], [0.957, 2.328, 1.175], [1.736, 1.9, -0.252], [-0.663, 1.335, -0.245], [-1.514, 0.142, 2.952], [-1.978, 1.356, 1.662], [-0.363, 1.583, 2.591]],
 "forces": [[92.7, -100.3, 79.8], [43.9, -27.1, -4.6], [-100.1, -91.0, -2.6], [165.8, -12.1, 110.8], [-24.7, 153.4, 144.9], [-165.6, 95.2, -95.9], [-85.4, -45.4, 115.6], [111.9, -15.4, 39.2], [-95.1, 83.6, -214.0], [-95.1, -61.3, 109.5], [52.1, 50.2, 72.5], [-19.1, 73.7, -81.9], [-67.9, 32.5, -5.6], [-13.2, 1.2, 20.1], [-19.3, 5.5, 21.2], [14.0, 49.2, -45.3], [-1.5, 45.3, -23.6], [14.2, -113.6, -68.3], [101.3, -61.3, 22.1], [41.9, 19.0, -3.6], [32.1, 2.0, -65.8], [9.2, -24.0, 3.8], [3.3, 44.0, -81.2], [15.8, -29.9, 28.3], [14.3, 5.0, -32.5], [25.3, -29.4, -15.2], [-50.8, -48.9, -27.8]]}

# C=CCC(=C)C1CC1

Energy above the relaxed shape: 21.9 kcal/mol

{"atoms": ["C", "C", "C", "C", "C", "C", "C", "C", "H", "H", "H", "H", "H", "H", "H", "H", "H", "H", "H", "H"],
 "positions": [[0.792, -3.324, 0.43], [0.85, -2.055, 0.778], [0.785, -0.925, -0.221], [-0.368, 0.037, -0.059], [-1.423, -0.164, 0.807], [-0.292, 1.202, -0.873], [-0.935, 2.522, -0.574], [0.523, 2.407, -0.328], [0.746, -4.212, 1.226], [0.596, -3.596, -0.609], [0.94, -1.763, 1.764], [1.811, -0.382, -0.025], [0.761, -1.268, -1.234], [-1.471, -1.108, 1.405], [-2.289, 0.571, 0.839], [-0.047, 1.026, -1.987], [-1.547, 2.49, 0.391], [-1.346, 3.107, -1.426], [0.921, 2.324, 0.621], [1.174, 2.992, -1.007]],
 "forces": [[-18.0, -65.5, 30.7], [-12.2, 6.0, -48.7], [39.9, 17.3, 38.9], [-41.2, -33.4, 57.0], [10.5, -2.0, -17.4], [39.4, 51.3, -71.0], [-43.6, -6.2, 35.1], [4.1, 11.6, -66.8], [8.1, 49.7, -43.1], [5.9, -1.5, 7.0], [5.4, 11.0, 46.0], [-43.9, -10.6, -18.1], [6.5, -9.1, -14.5], [-1.2, 26.1, -11.3], [30.0, -27.2, 0.7], [-12.5, 3.4, 42.1], [14.3, 8.9, -39.8], [10.9, -9.4, 22.2], [7.0, -3.2, 43.8], [-9.5, -17.2, 7.4]]}